# Bond strengths of N#CCC1=NOCC1, computed (isolated molecules, 298.15 K, from a machine-learned potential, ±0.5 kcal/mol)

bond	radicals formed	bond dissociation enthalpy (kcal/mol)
C-C	[C]#N + [CH2]C1=NOCC1	104.4
C-C	[CH2]C#N + [C]1=NOCC1	97.0
C-H	N#C[CH]C1=NOCC1 + [H]	80.6
C-H	N#CCC1=NO[CH]C1 + [H]	93.7
C-H	N#CCC1=NOC[CH]1 + [H]	83.1